Calculated isomers of C13H15NO3 (gas phase, 298.15 K, from a machine-learned potential, ±0.03 eV)

isomer,enthalpy above the lowest of these (eV)
COC[C@@H]1CCC=C1c1ccc([N+](=O)[O-])cc1,0.909
COc1ccc([C@@H]2C=CCC[C@H]2[N+](=O)[O-])cc1,0.655
CO[C@@H]1CCC=C[C@H]1c1ccc([N+](=O)[O-])cc1,0.818
O=[N+]([O-])c1ccc([C@@H]2C[C@@H]2/C=C/CCO)cc1,1.511
O=[N+]([O-])c1ccc([C@@H]2C=CCC[C@H]2CO)cc1,0.456
O=C[C@H]1CC[C@H](c2ccc([N+](=O)[O-])cc2)CC1,0.000